# Electron affinities of radicals, calculated (gas phase, 298.15 K, ±0.5 kcal/mol)

radical: anion; electron affinity (kcal/mol)
- [O]C(CBr)CC1CC1: [O-]C(CBr)CC1CC1; 59.3